# Molecules in contact, computed (gas phase, best geometry found, against the relaxed molecules far apart, from a machine-learned potential, ±0.1 kcal/mol)

pair,interaction energy (kcal/mol),closest contact
C[C@@H](Cl)P(C)C with C1CO1 (ethylene oxide),-4.9,H···O 2.38 Å